Conformers of CCc1ncsc1N[C@H](CN)[C@H]1CC[C@@H]2NC[C@@]21C(C)(C)CC#N, calculated (gas phase, atoms numbered as in the SMILES, hydrogens last, ±0.004 eV):

conformer,shape,relative energy (eV)
1,C1-C2-C3-N4 -94°; S6-C7-N8-C9 -45°; C7-N8-C9-C10 -63°; N8-C9-C10-N11 -62°; C9-C10-N11-H35 -82°,0.000
2,C1-C2-C3-N4 -50°; S6-C7-N8-C9 27°; C7-N8-C9-C10 -152°; N8-C9-C10-N11 50°; C9-C10-N11-H35 76°; hydrogen bond N8-H···N11 2.12 Å,0.098
3,C1-C2-C3-N4 -52°; S6-C7-N8-C9 60°; C7-N8-C9-C10 50°; N8-C9-C10-N11 47°; C9-C10-N11-H35 -88°,0.174
4,C1-C2-C3-N4 -72°; S6-C7-N8-C9 116°; C7-N8-C9-C10 -45°; N8-C9-C10-N11 -63°; C9-C10-N11-H35 -161°,0.228
5,C1-C2-C3-N4 -101°; S6-C7-N8-C9 -23°; C7-N8-C9-C10 -135°; N8-C9-C10-N11 44°; C9-C10-N11-H35 -172°; hydrogen bond N8-H···N11 2.14 Å,0.286